Reaction energies, calculated (gas phase, 298.15 K, from a machine-learned potential, ±0.7 kcal/mol):

reaction: type, reaction enthalpy (kcal/mol), ΔG (kcal/mol)
O=[N+]([O-])N1C=CCC1 + Cl → O=[N+]([O-])N1CCC(Cl)C1: addition of hydrogen chloride to the C=C bond, -12.7, -1.9
O=[N+]([O-])N1C=CCC1 + ClCl → O=[N+]([O-])N1C=CCC1Cl + Cl: chlorination of a saturated carbon, -28.7, -27.9
O=[N+]([O-])N1C=CCC1 + [H][H] → O=[N+]([O-])N1CCCC1: hydrogenation of the C=C bond, -27.7, -19.0
O=[N+]([O-])N1C=CCC1 + Br → O=[N+]([O-])N1CCC(Br)C1: addition of hydrogen bromide to the C=C bond, -14.4, -3.5
CSc1cc(NC(C)=O)c(C=O)o1 + CO → COC(O)c1oc(SC)cc1NC(C)=O: addition of methanol to the carbonyl group, -2.7, 9.5
CSc1cc(NC(C)=O)c(C=O)o1 + O[N+](=O)[O-] → CSc1oc(C=O)c(NC(C)=O)c1[N+](=O)[O-] + O: nitration of the aromatic ring with nitric acid, -22.7, -20.9
CSc1cc(NC(C)=O)c(C=O)o1 + O → CC(=O)O + CSc1cc(N)c(C=O)o1: hydrolysis of the C(=O)-N bond, 3.7, 2.2
CSc1cc(NC(C)=O)c(C=O)o1 + ClCl → CSc1oc(C=O)c(NC(C)=O)c1Cl + Cl: chlorination of the aromatic ring, -19.5, -19.2
CC(C1CCCCC1)n1cnnc1 + O[N+](=O)[O-] → CC(C1CCCCC1)n1cnnc1[N+](=O)[O-] + O: nitration of the aromatic ring with nitric acid, -21.3, -19.5
CC(C1CCCCC1)n1cnnc1 + ClCl → CC(C1CCCC(Cl)C1)n1cnnc1 + Cl: chlorination of a saturated carbon, -31.8, -31.1
CC(C1CCCCC1)n1cnnc1 + ClCl → CC(C1CCCCC1)n1cnnc1Cl + Cl: chlorination of the aromatic ring, -27.0, -26.1
CC(C1CCCCC1)n1cnnc1 + C → CC + c1nncn1CC1CCCCC1: exchange of groups with methane, 4.6, 3.4
C=Cc1cccc(C#N)c1 + ClCl → C=Cc1cccc(C#N)c1Cl + Cl: chlorination of the aromatic ring, -26.6, -25.8
C=Cc1cccc(C#N)c1 + ClCl → C=Cc1cc(Cl)cc(C#N)c1 + Cl: chlorination of the aromatic ring, -28.2, -27.7
C=Cc1cccc(C#N)c1 + [H][H] → CCc1cccc(C#N)c1: hydrogenation of the C=C bond, -28.7, -20.1
C=Cc1cccc(C#N)c1 + O[N+](=O)[O-] → C=Cc1cc(C#N)ccc1[N+](=O)[O-] + O: nitration of the aromatic ring with nitric acid, -24.2, -22.7
C=CC=CC=CC(N)=O + C=CC=C → C=CC1CC=CCC1C=CC(N)=O: Diels-Alder reaction with 1,3-butadiene, -30.3, -15.4
C=CC=CC=CC(N)=O + Cl → C=CC=CC(Cl)CC(N)=O: addition of hydrogen chloride to the C=C bond, -8.5, 2.8
C=CC=CC=CC(N)=O + BrBr → NC(=O)C=CC=CC(Br)CBr: addition of bromine to the C=C bond, -23.0, -11.2
C=CC=CC=CC(N)=O + O → C=CC=CCC(O)C(N)=O: addition of water to the C=C bond, -4.9, 6.9
C#CC(C=C)S(C)=O + C → C#CC(C)S(C)=O + C=C: exchange of groups with methane, 4.5, 3.5
C#CC(C=C)S(C)=O + Cl → C#CC(C(C)Cl)S(C)=O: addition of hydrogen chloride to the C=C bond, -16.2, -5.6
C#CC(C=C)S(C)=O + ClCl → C#CC(Cl)(C=C)S(C)=O + Cl: chlorination of a saturated carbon, -24.6, -23.9
C#CC(C=C)S(C)=O + Br → C#CC(CCBr)S(C)=O: addition of hydrogen bromide to the C=C bond, -16.5, -5.6
CSC(C)CCC(=O)O + CN → CNC(=O)CCC(C)SC + O: condensation of the acid with methylamine, -7.1, -6.1
CSC(C)CCC(=O)O + ClCl → CSC(C)C(Cl)CC(=O)O + Cl: chlorination of a saturated carbon, -28.4, -27.8
CSC(C)CCC(=O)O → CCC(C)SC + O=C=O: loss of carbon dioxide, -5.6, -16.6
CSC(C)CCC(=O)O + C → CCCC(C)SC + O=CO: exchange of groups with methane, 11.0, 9.0
FC(F)(F)c1ccc(C2CN2)cc1 + ClCl → FC(F)(F)c1ccc(C2(Cl)CN2)cc1 + Cl: chlorination of a saturated carbon, -29.2, -28.3
FC(F)(F)c1ccc(C2CN2)cc1 + ClCl → FC(F)(F)c1ccc(C2CN2)cc1Cl + Cl: chlorination of the aromatic ring, -26.3, -25.5
FC(F)(F)c1ccc(C2CN2)cc1 + C → Cc1ccc(C2CN2)cc1 + FC(F)F: exchange of groups with methane, 6.0, 3.5
FC(F)(F)c1ccc(C2CN2)cc1 + O[N+](=O)[O-] → O=[N+]([O-])c1cc(C2CN2)ccc1C(F)(F)F + O: nitration of the aromatic ring with nitric acid, -22.4, -20.6